## Calculated enthalpies of homolysis (isolated molecules, 298.15 K, some bonds left out, machine-learned potential, ±0.02 eV)

### C#Cc1ccc2cccc(C#N)c2c1

bond	radicals formed	enthalpy of homolysis (eV)
C-H	C#Cc1ccc2[c]ccc(C#N)c2c1 + hydrogen atom, [H]	4.922
C-H	C#Cc1c[c]c2cccc(C#N)c2c1 + hydrogen atom, [H]	4.928
C-H	C#Cc1ccc2c[c]cc(C#N)c2c1 + hydrogen atom, [H]	4.929
C-H	C#Cc1[c]cc2cccc(C#N)c2c1 + hydrogen atom, [H]	4.958
C-H	C#Cc1ccc2cc[c]c(C#N)c2c1 + hydrogen atom, [H]	4.968
C-H	C#Cc1[c]c2c(C#N)cccc2cc1 + hydrogen atom, [H]	5.011
C-H	[C]#Cc1ccc2cccc(C#N)c2c1 + hydrogen atom, [H]	5.703
C-C	C#Cc1ccc2ccc[c]c2c1 + [C]#N	5.824
C-C	[C]#C + N#Cc1cccc2cc[c]cc12	6.059

### C=CCC(=NO)[Si](C)(C)C

bond	radicals formed	enthalpy of homolysis (eV)
N-O	C=CCC(=[N])[Si](C)(C)C + hydroxyl radical, [OH]	2.528
C-H	C=C[CH]C(=NO)[Si](C)(C)C + hydrogen atom, [H]	3.414
O-H	C=CCC(=N[O])[Si](C)(C)C + hydrogen atom, [H]	3.567
C-C	vinyl radical, [CH]=C + [CH2]C(=NO)[Si](C)(C)C	3.776
C-Si	C=CCC(=NO)[Si](C)C + methyl radical, [CH3]	3.988
C-Si	C=CC[C]=NO + C[Si](C)C	4.173
C-H	[CH2][Si](C)(C)C(CC=C)=NO + hydrogen atom, [H]	4.397
C-H	C=[C]CC(=NO)[Si](C)(C)C + hydrogen atom, [H]	4.699
C-H	[CH]=CCC(=NO)[Si](C)(C)C + hydrogen atom, [H]	4.816

### CC(=O)Cc1cc[nH]c1

bond	radicals formed	enthalpy of homolysis (eV)
C-C	acetyl radical, C[C]=O + [CH2]c1cc[nH]c1	3.135
C-C	methyl radical, [CH3] + O=[C]Cc1cc[nH]c1	3.677
N-H	CC(=O)CC1=C[N]C=C1 + hydrogen atom, [H]	4.110
C-H	[CH2]C(=O)Cc1cc[nH]c1 + hydrogen atom, [H]	4.170
C-C	[CH2]C(C)=O + [c]1cc[nH]c1	4.487
C-H	CC(=O)Cc1[c]c[nH]c1 + hydrogen atom, [H]	5.189
C-H	CC(=O)Cc1c[c][nH]c1 + hydrogen atom, [H]	5.190
C-H	CC(=O)Cc1[c][nH]cc1 + hydrogen atom, [H]	5.204

### COC(=O)C(O)C(=O)OCC(=O)O

bond	radicals formed	enthalpy of homolysis (eV)
C-C	CO[C]=O + O=C(O)COC(=O)[CH]O	3.260
C-C	COC(=O)[CH]O + O=[C]OCC(=O)O	3.320
C-H	COC(=O)[C](O)C(=O)OCC(=O)O + hydrogen atom, [H]	3.614
C-O	COC(=O)C(O)C([O])=O + [CH2]C(=O)O	3.674
C-O	COC(=O)[CH]C(=O)OCC(=O)O + hydroxyl radical, [OH]	3.924
C-C	[CH2]OC(=O)C(O)C(=O)OC + O=[C]O	3.942
C-H	COC(=O)C(O)C(=O)O[CH]C(=O)O + hydrogen atom, [H]	4.103
C-H	[CH2]OC(=O)C(O)C(=O)OCC(=O)O + hydrogen atom, [H]	4.373
C-O	COC(=O)C(O)[C]=O + [O]CC(=O)O	4.384
C-O	methoxy radical, C[O] + O=[C]C(O)C(=O)OCC(=O)O	4.389
C-O	COC(=O)C(O)C(=O)OC[C]=O + hydroxyl radical, [OH]	4.792
O-H	COC(=O)C(O)C(=O)OCC([O])=O + hydrogen atom, [H]	4.848
O-H	COC(=O)C([O])C(=O)OCC(=O)O + hydrogen atom, [H]	4.881